# Geometry and vibrations (computed, isolated molecules, Å, at the energy minimum)

## CC(C)(C)CN(C=O)CC(F)F, C8H15F2NO

27
C8H15F2NO
N -0.29 -0.88 -0.73
H 2.66 0.42 1.74
F -3.79 -1.69 -1.06
H -0.99 1.21 1.78
C 0.15 0.51 -0.64
F -2.69 -0.08 -2.03
H 1.45 -1.43 -1.66
H -0.73 1.15 -0.80
H 0.44 1.00 2.78
H 1.94 -0.96 0.91
C -2.56 -1.32 -1.49
H -0.28 -0.40 1.99
C -0.05 0.66 1.87
C -1.62 -1.27 -0.32
H 0.83 0.70 -1.47
H -2.24 -2.00 -2.28
C 0.48 -1.82 -1.33
O 0.14 -2.98 -1.49
C 1.17 2.39 0.56
H 1.69 2.73 1.46
C 0.85 0.90 0.67
H -2.01 -0.55 0.40
H 2.81 0.27 -0.01
H -1.58 -2.26 0.14
H 0.26 2.98 0.45
H 1.82 2.59 -0.30
C 2.14 0.11 0.83

Vibrational wavenumbers, cm⁻¹: 48, 50, 65, 91, 103, 175, 235, 257, 271, 284, 292, 314, 320, 348, 384, 388, 424, 454, 477, 527, 584, 723, 757, 886, 917, 923, 946, 955, 960, 962, 1032, 1054, 1067, 1093, 1117, 1155, 1205, 1234, 1253, 1297, 1314, 1336, 1353, 1390, 1403, 1404, 1409, 1424, 1435, 1449, 1455, 1471, 1489, 1491, 1496, 1498, 1516, 1517, 1528, 1741, 3004, 3025, 3025, 3029, 3042, 3086, 3095, 3100, 3103, 3104, 3108, 3110, 3112, 3130, 3156
Zero-point energy: 6.259 eV
Entropy at 298.15 K (vibrations below 60 cm^-1 counted as 60): 480.9 J/(mol K)
Rotational constants (GHz): 1.339, 0.547, 0.462

## CC(C)(C)CN(C=O)CC(N)=O, C8H16N2O2

28
C8H16N2O2
C -0.13 -1.28 -1.73
C 1.53 -1.21 0.02
H 1.85 -0.48 0.76
N 1.37 -3.62 -0.12
H 2.24 -1.26 -0.80
C 1.42 -2.56 0.72
C -1.01 1.90 -1.14
H 1.17 -4.52 0.27
H -1.72 -0.44 0.05
H 1.47 1.63 -0.05
C -1.72 1.94 1.25
H 0.70 3.04 0.66
H -1.02 2.99 -1.18
C -0.67 1.42 0.26
H 0.99 1.61 1.66
H -0.29 1.54 -1.87
H -2.71 1.58 0.99
N 0.24 -0.81 -0.52
H -1.74 3.03 1.24
H -1.49 1.62 2.27
H 1.26 -3.46 -1.11
H -2.00 1.55 -1.45
C 0.71 1.95 0.66
C -0.72 -0.11 0.33
H -0.55 -0.44 1.36
H -1.13 -0.96 -2.04
O 0.57 -2.00 -2.43
O 1.38 -2.65 1.94

Vibrational wavenumbers, cm⁻¹: 47, 48, 56, 104, 140, 189, 236, 251, 264, 282, 299, 319, 329, 377, 390, 391, 421, 448, 460, 496, 553, 651, 710, 754, 759, 899, 901, 917, 938, 955, 959, 962, 995, 1033, 1055, 1070, 1137, 1192, 1209, 1253, 1296, 1308, 1328, 1355, 1391, 1402, 1405, 1409, 1424, 1435, 1463, 1478, 1489, 1492, 1496, 1500, 1516, 1517, 1528, 1632, 1722, 1766, 3016, 3025, 3025, 3029, 3038, 3086, 3089, 3100, 3104, 3104, 3108, 3110, 3112, 3173, 3537, 3700
Zero-point energy: 6.643 eV
Entropy at 298.15 K (vibrations below 60 cm^-1 counted as 60): 479.0 J/(mol K)
Rotational constants (GHz): 1.443, 0.588, 0.478